Proton affinities of O=CCC(=O)[N+](=O)[O-] (computed, gas phase, 298.15 K, from a machine-learned potential, ±1.9 kJ/mol)

ion formed: atom, proton affinity (kJ/mol)
- O=C(CC=[OH+])[N+](=O)[O-]: O, 738.0